## Calculated tautomeric equilibria (isolated molecules, 298.15 K, ±2 kJ/mol)

tautomer A: tautomer B | ΔH (A to B) (kJ/mol) | ΔG (A to B) (kJ/mol) | B at equilibrium (%)
COOC1CCCC1[N+](=O)[O-]: COOC1CCCC1=[N+]([O-])O | 47 | 46 | <1
O=C(O)Cc1ccc(C2CC2)cc1: OC(O)=Cc1ccc(C2CC2)cc1 | 92 | 92 | <1